**Calculated reaction enthalpies from bond strengths (isolated molecules, 298.15 K, bond dissociation enthalpies in kcal/mol, ±0.5 kcal/mol)**

CC(=O)OC(CCCO)C(N)=O + Cl → CC(=O)OC(C(N)=O)C(Cl)CCO + [H][H]: ΔH 15.4 kcal/mol
  broken: C-H in CC(=O)OC(CCCO)C(N)=O 98.6, Cl-H in Cl 103.0
  formed: C-Cl in CC(=O)OC(C(N)=O)C(Cl)CCO 82.1, H-H in [H][H] 104.1

COCNC(=O)NCC(=O)OC + C → COCNC(=O)NCC(C)=O + CO: ΔH 15.3 kcal/mol
  broken: C-O in COCNC(=O)NCC(=O)OC 100.2, C-H in C 104.7
  formed: C-C in COCNC(=O)NCC(C)=O 84.9, O-H in CO 104.7

CC(C)N1CCC(C=O)C1 + [H][H] → CC(C)N1CCCC1 + C=O: ΔH -0.1 kcal/mol
  broken: C-C in CC(C)N1CCC(C=O)C1 81.2, H-H in [H][H] 104.1
  formed: C-H in CC(C)N1CCCC1 97.3, C-H in C=O 88.1

C#CCCCCC(C)=O + C → CCC(C)=O + C#CCCC: ΔH 2.9 kcal/mol
  broken: C-C in C#CCCCCC(C)=O 84.4, C-H in C 104.7
  formed: C-C in CCC(C)=O 84.6, C-H in C#CCCC 101.6